# Computed conformers (isolated molecules, atoms numbered as in the SMILES, hydrogens last, from a machine-learned potential, ±0.4 kJ/mol)

## O=S(=O)(Nc1ccccc1)c1nnsn1

conformer	shape	ΔE (kJ/mol)
1	O1-S2-N4-C5 -53°; S2-N4-C5-C6 -116°; O1-S2-C11-N12 157°	0.00
2	O1-S2-N4-C5 -171°; S2-N4-C5-C6 -66°; O1-S2-C11-N12 66°	0.01
3	O1-S2-N4-C5 54°; S2-N4-C5-C6 121°; O1-S2-C11-N12 28°	4.34
4	O1-S2-N4-C5 -52°; S2-N4-C5-C6 -119°; O1-S2-C11-N12 -29°	4.36

## O=S(=O)(Nc1ccccc1Cl)[C@@H](CCn1ccnn1)c1nnc[nH]1

conformer	shape	ΔE (kJ/mol)
1	O1-S2-N4-C5 66°; S2-N4-C5-C6 -54°; O1-S2-C12-C13 55°; S2-C12-C13-C14 -167°; C12-C13-C14-N15 59°; hydrogen bond N24-H···O3 2.13 Å	0.00
2	O1-S2-N4-C5 12°; S2-N4-C5-C6 94°; O1-S2-C12-C13 -177°; S2-C12-C13-C14 -164°; C12-C13-C14-N15 64°; hydrogen bond N24-H···O1 2.25 Å	11.19
3	O1-S2-N4-C5 -167°; S2-N4-C5-C6 -53°; O1-S2-C12-C13 -70°; S2-C12-C13-C14 -178°; C12-C13-C14-N15 179°; hydrogen bond N24-H···O1 2.27 Å	14.84
4	O1-S2-N4-C5 176°; S2-N4-C5-C6 93°; O1-S2-C12-C13 -73°; S2-C12-C13-C14 -179°; C12-C13-C14-N15 -73°	15.36
5	O1-S2-N4-C5 20°; S2-N4-C5-C6 101°; O1-S2-C12-C13 168°; S2-C12-C13-C14 66°; C12-C13-C14-N15 -83°; hydrogen bond N4-H···N19 2.03 Å; hydrogen bond N24-H···O1 2.20 Å	16.31

## O=S(=O)(Nc1ccccc1Cl)C1CCCCCC1

conformer	shape	ΔE (kJ/mol)
1	O1-S2-N4-C5 61°; S2-N4-C5-C6 -42°; O1-S2-C12-C13 62°	0.00
2	O1-S2-N4-C5 -179°; S2-N4-C5-C6 50°; O1-S2-C12-C13 -179°	1.37
3	O1-S2-N4-C5 173°; S2-N4-C5-C6 -52°; O1-S2-C12-C13 170°	2.73
4	O1-S2-N4-C5 172°; S2-N4-C5-C6 -51°; O1-S2-C12-C13 -62°	5.56
5	O1-S2-N4-C5 -171°; S2-N4-C5-C6 -45°; O1-S2-C12-C13 -89°	5.92

## O=S(=O)(Nc1ccccc1F)[C@@H]1N[C@@H]2CCSC[C@@H]12

conformer	shape	ΔE (kJ/mol)
1	O1-S2-N4-C5 -173°; S2-N4-C5-C6 49°; O1-S2-C12-N13 -61°; N13 on C14 equatorial; C12 on C19 equatorial	0.00
2	O1-S2-N4-C5 -178°; S2-N4-C5-C6 -63°; O1-S2-C12-N13 57°; N13 on C14 equatorial; C12 on C19 equatorial	5.52
3	O1-S2-N4-C5 11°; S2-N4-C5-C6 44°; O1-S2-C12-N13 -55°; N13 on C14 equatorial; C12 on C19 equatorial	8.42
4	O1-S2-N4-C5 -147°; S2-N4-C5-C6 -37°; O1-S2-C12-N13 -172°; N13 on C14 equatorial; C12 on C19 equatorial	9.62
5	O1-S2-N4-C5 174°; S2-N4-C5-C6 55°; O1-S2-C12-N13 -178°; N13 on C14 equatorial; C12 on C19 equatorial	11.17

## O=S(=O)(Nc1ccccc1F)[C@@H]1N[C@@H]2CCSC[C@H]12

conformer	shape	ΔE (kJ/mol)
1	O1-S2-N4-C5 -174°; S2-N4-C5-C6 -59°; O1-S2-C12-N13 51°	0.00
2	O1-S2-N4-C5 -12°; S2-N4-C5-C6 -37°; O1-S2-C12-N13 49°	5.16
3	O1-S2-N4-C5 -55°; S2-N4-C5-C6 61°; O1-S2-C12-N13 42°	5.78
4	O1-S2-N4-C5 172°; S2-N4-C5-C6 57°; O1-S2-C12-N13 61°	7.67
5	O1-S2-N4-C5 -173°; S2-N4-C5-C6 -53°; O1-S2-C12-N13 33°	8.39

## O=S(=O)(Nc1ccccc1NO)[C@@H]1C[C@@H]1C(F)(F)F

conformer	shape	ΔE (kJ/mol)
1	O1-S2-N4-C5 -55°; S2-N4-C5-C6 55°; C9-C10-N11-O12 -9°; C10-N11-O12-H26 121°; O1-S2-C13-C14 -92°	0.00
2	O1-S2-N4-C5 54°; S2-N4-C5-C6 -90°; C9-C10-N11-O12 8°; C10-N11-O12-H26 -122°; O1-S2-C13-C14 -95°; hydrogen bond N11-H···O3 2.21 Å	3.13
3	O1-S2-N4-C5 -45°; S2-N4-C5-C6 78°; C9-C10-N11-O12 31°; C10-N11-O12-H26 -123°; O1-S2-C13-C14 -96°	5.54
4	O1-S2-N4-C5 -177°; S2-N4-C5-C6 -64°; C9-C10-N11-O12 -122°; C10-N11-O12-H26 51°; O1-S2-C13-C14 29°; hydrogen bond N4-H···O12 2.08 Å	9.12
5	O1-S2-N4-C5 -14°; S2-N4-C5-C6 88°; C9-C10-N11-O12 25°; C10-N11-O12-H26 55°; O1-S2-C13-C14 -116°	11.95